# Conformers, calculated (gas phase, atoms numbered as in the SMILES, hydrogens last, ±0.1 kcal/mol)

## O=[N+]([O-])c1nnccc1S(=O)(=O)[C@@H]1CCC[C@@H]2[C@H]3COCC[C@@H]3[C@@H]21

conformer: shape | ΔE (kcal/mol)
- 1: O1-N2-C4-N5 62°; C8-C9-S10-O11 -13°; C9-S10-C13-C14 -74° | 0.00
- 2: O1-N2-C4-N5 116°; C8-C9-S10-O11 9°; C9-S10-C13-C14 172° | 0.33
- 3: O1-N2-C4-N5 -116°; C8-C9-S10-O11 -12°; C9-S10-C13-C14 -79° | 1.61

## O=[N+]([O-])c1nncnc1/C=N/O

- 1: O1-N2-C4-N5 89°; N8-C9-C10-N11 -180°; C10-N11-O12-H15 -180° | 0.00
- 2: O1-N2-C4-N5 -54°; N8-C9-C10-N11 2°; C10-N11-O12-H15 180° | 2.34